**Conformers, computed (gas phase, atoms numbered as in the SMILES, hydrogens last, machine-learned potential, ±0.004 eV)**

**CN(C)C(=O)C(=O)Oc1ccccc1**

conformer: shape | ΔE (eV)
- 1: C1-N2-C4-O5 179°; N2-C4-C6-O7 -69°; C4-C6-O8-C9 173°; C6-O8-C9-C10 122° | 0.000
- 2: C1-N2-C4-O5 -2°; N2-C4-C6-O7 -75°; C4-C6-O8-C9 172°; C6-O8-C9-C10 117° | 0.001
- 3: C1-N2-C4-O5 177°; N2-C4-C6-O7 -75°; C4-C6-O8-C9 172°; C6-O8-C9-C10 63° | 0.019
- 4: C1-N2-C4-O5 1°; N2-C4-C6-O7 -91°; C4-C6-O8-C9 -7°; C6-O8-C9-C10 -108° | 0.072

**C=C/C=C/CO[C@H](C=C)C1CCC1**

- 1: C1-C2-C3-C4 180°; C3-C4-C5-O6 -11°; C4-C5-O6-C7 -83°; C5-O6-C7-C8 -73°; O6-C7-C8-C9 123° | 0.000
- 2: C1-C2-C3-C4 -179°; C3-C4-C5-O6 123°; C4-C5-O6-C7 174°; C5-O6-C7-C8 -75°; O6-C7-C8-C9 121° | 0.025
- 3: C1-C2-C3-C4 179°; C3-C4-C5-O6 119°; C4-C5-O6-C7 172°; C5-O6-C7-C8 -82°; O6-C7-C8-C9 -13° | 0.035
- 4: C1-C2-C3-C4 179°; C3-C4-C5-O6 -126°; C4-C5-O6-C7 177°; C5-O6-C7-C8 -80°; O6-C7-C8-C9 -12° | 0.038
- 5: C1-C2-C3-C4 -180°; C3-C4-C5-O6 124°; C4-C5-O6-C7 175°; C5-O6-C7-C8 -73°; O6-C7-C8-C9 122° | 0.041

**C=C/C=C\CO[C@H](C=C)C1CCC1**

- 1: C1-C2-C3-C4 -180°; C3-C4-C5-O6 118°; C4-C5-O6-C7 -73°; C5-O6-C7-C8 -72°; O6-C7-C8-C9 126° | 0.000
- 2: C1-C2-C3-C4 -178°; C3-C4-C5-O6 -141°; C4-C5-O6-C7 -180°; C5-O6-C7-C8 -72°; O6-C7-C8-C9 125° | 0.042
- 3: C1-C2-C3-C4 -178°; C3-C4-C5-O6 -137°; C4-C5-O6-C7 -176°; C5-O6-C7-C8 -70°; O6-C7-C8-C9 122° | 0.047
- 4: C1-C2-C3-C4 179°; C3-C4-C5-O6 133°; C4-C5-O6-C7 178°; C5-O6-C7-C8 -70°; O6-C7-C8-C9 125° | 0.047
- 5: C1-C2-C3-C4 178°; C3-C4-C5-O6 120°; C4-C5-O6-C7 173°; C5-O6-C7-C8 -75°; O6-C7-C8-C9 122° | 0.055

**FC(F)(F)c1nc(C2CC2)cs1**

- 1: F1-C2-C5-N6 -121°; N6-C7-C8-C9 144° | 0.000
- 2: F1-C2-C5-N6 -121°; N6-C7-C8-C9 -40° | 0.043